Computed isomers (gas phase, 298.15 K):

**C14H12ClN5O (±4 kJ/mol)**

isomer,relative enthalpy (kJ/mol)
N#Cc1cc(Cl)ccc1N[C@@H](C(N)=O)n1cnc2c1CC2,0.0
C#Cc1cc([C@@H](C)COc2n[nH]c(Cl)n2)cc2[nH]ncc12,82.2

**C11H11NO3 (±1 kJ/mol)**

isomer,relative enthalpy (kJ/mol)
O=C(/C=C/[C@@H](O)[C@@H]1CO1)c1ccncc1,0.0
O=C(/C=C\[C@@H](O)[C@@H]1CO1)c1ccncc1,3.5
O=C(/C=C/[C@@H](O)[C@H]1CO1)c1ccncc1,3.7
O=C(/C=C\[C@@H](O)[C@H]1CO1)c1ccncc1,6.1